**Conformers of CC(=O)CC(=O)OC(=O)C[N+](=O)[O-], calculated (isolated molecules, atoms numbered as in the SMILES, hydrogens last, ±0.1 kcal/mol)**

{"conformer": "1", "shape": "C1-C2-C4-C5 -179°; C2-C4-C5-O6 127°; C4-C5-O7-C8 -19°; C5-O7-C8-O9 -28°; O7-C8-C10-N11 169°", "relative_energy_kcal_per_mol": 0.00}
{"conformer": "2", "shape": "C1-C2-C4-C5 -176°; C2-C4-C5-O6 -99°; C4-C5-O7-C8 -157°; C5-O7-C8-O9 -149°; O7-C8-C10-N11 158°", "relative_energy_kcal_per_mol": 0.68}
{"conformer": "3", "shape": "C1-C2-C4-C5 -75°; C2-C4-C5-O6 3°; C4-C5-O7-C8 -161°; C5-O7-C8-O9 -159°; O7-C8-C10-N11 41°", "relative_energy_kcal_per_mol": 1.71}
{"conformer": "4", "shape": "C1-C2-C4-C5 78°; C2-C4-C5-O6 -24°; C4-C5-O7-C8 40°; C5-O7-C8-O9 10°; O7-C8-C10-N11 180°", "relative_energy_kcal_per_mol": 3.02}